**Computed proton affinities of C=CCNC=CBr (isolated molecules, 298.15 K, from a machine-learned potential, ±1.8 kJ/mol)**

ion formed	atom	proton affinity (kJ/mol)
C=CC[NH2+]C=CBr	N	890